## Proton affinities, computed (gas phase, 298.15 K, ±0.5 kcal/mol)

### COC(=O)CCCCO

ion formed: atom; proton affinity (kcal/mol)
COC(=[OH+])CCCCO: O; 217.8
C[OH+]C(=O)CCCCO: O; 200.2

### COC(=O)CCCSC

COC(=[OH+])CCCSC: O; 211.2
COC(=O)CCC[SH+]C: S; 211.1

### COCCCCC=O

C[OH+]CCCCC=O: O; 213.1

### COCCCCCCO

C[OH+]CCCCCCO: O; 215.9

### COCCCCCF

C[OH+]CCCCCF: O; 206.1

### COCCCCF

C[OH+]CCCCF: O; 205.7

### COCCCCS

C[OH+]CCCCS: O; 209.1
COCCCC[SH2+]: S; 198.4

### COCCCN(C)C

COCCC[NH+](C)C: N; 240.2

### COCCCNC(C)=O

COCCCNC(C)=[OH+]: O; 226.6

### COCCCN[N+](=O)[O-]

C[OH+]CCCN[N+](=O)[O-]: O; 204.1
COCCC[NH2+][N+](=O)[O-]: N; 200.4

### COCCCS(C)=O

COCCCS(C)=[OH+]: O; 226.0